**Vibrations of C=Cc1ccc2cc(O)ccc2c1, C12H10O (computed, isolated molecules, harmonic)**

Frequencies (harmonic, cm-1): 42, 96, 175, 177, 212, 310, 342, 344, 363, 407, 452, 478, 519, 525, 535, 597, 635, 693, 717, 771, 771, 815, 829, 848, 864, 907, 917, 948, 975, 979, 984, 1016, 1041, 1139, 1171, 1175, 1202, 1208, 1274, 1290, 1316, 1330, 1376, 1410, 1425, 1453, 1475, 1524, 1562, 1627, 1650, 1680, 1684, 3152, 3160, 3161, 3164, 3174, 3182, 3200, 3209, 3248, 3841
Zero-point energy: 115.4 kcal/mol
Entropy at 298.15 K (vibrations below 60 cm^-1 counted as 60): 418.8 J/(mol K)
Rotational constants (GHz): 2.709, 0.432, 0.373